## Bond dissociation enthalpies of CCc1csc(F)n1 (calculated, gas phase, 298.15 K, from a machine-learned potential, ±1.9 kJ/mol)

| bond | radicals formed | bond dissociation enthalpy (kJ/mol) |
| --- | --- | --- |
| C-F | CCc1cs[c]n1 + [F] (fluorine atom) | 515 |
| C-H | CCc1[c]sc(F)n1 + [H] (hydrogen atom) | 496 |
| C-C | [CH2]C (ethyl radical) + Fc1n[c]cs1 | 447 |
| C-H | [CH2]Cc1csc(F)n1 + [H] (hydrogen atom) | 429 |
| C-H | C[CH]c1csc(F)n1 + [H] (hydrogen atom) | 365 |
| C-C | [CH3] (methyl radical) + [CH2]c1csc(F)n1 | 326 |